Calculated proton affinities of NC(=O)CNC(=O)C(N)N (gas phase, 298.15 K, from a machine-learned potential, ±2 kJ/mol)

ion formed: atom, proton affinity (kJ/mol)
NC(=O)CNC(=O)C(N)[NH3+]: N, 952
NC(=O)CNC(=[OH+])C(N)N: O, 936